Calculated geometry and vibrations (isolated molecules, Å, at the energy minimum)

**C[Si](C)(C)C[C@@H](CN)c1cccs1, C10H19NSSi**

32
C10H19NSSi
H -3.431 0.076 1.073
S 1.791 -0.801 -1.714
Si -1.169 -0.932 1.156
C 2.303 1.512 0.636
H 1.440 -1.340 -4.067
C -1.478 -1.928 2.708
H -2.300 1.161 1.878
H 3.042 0.713 0.546
H -0.352 0.572 -4.251
H 2.090 3.400 -0.104
C 0.190 0.324 -3.352
H 1.298 -1.002 1.200
C 1.116 -0.675 -3.284
H 0.669 0.184 2.319
C 0.914 0.933 0.318
H -0.755 -2.740 2.802
H -1.209 -1.516 -1.265
H -2.474 -2.373 2.695
H -2.296 1.024 0.118
N 2.740 2.629 -0.185
H -0.656 1.816 -1.944
H -0.622 -2.865 -0.295
H 2.747 2.360 -1.161
C 0.561 -0.196 1.296
H 0.185 1.743 0.433
C -2.411 0.463 1.047
C 0.824 0.495 -1.113
C -1.350 -2.053 -0.327
C 0.029 0.996 -2.107
H 2.310 1.829 1.680
H -1.400 -1.308 3.602
H -2.347 -2.500 -0.338

Harmonic vibrations (cm^-1): 35, 58, 63, 72, 107, 140, 157, 168, 172, 178, 182, 200, 211, 222, 244, 264, 282, 333, 426, 456, 547, 558, 613, 618, 656, 676, 687, 701, 706, 710, 722, 759, 774, 813, 839, 853, 862, 868, 878, 883, 912, 915, 1022, 1035, 1058, 1098, 1104, 1137, 1152, 1212, 1238, 1267, 1284, 1288, 1294, 1324, 1346, 1380, 1393, 1407, 1447, 1456, 1460, 1461, 1470, 1472, 1477, 1484, 1495, 1577, 1665, 2998, 3012, 3024, 3024, 3025, 3034, 3046, 3083, 3104, 3106, 3107, 3108, 3110, 3115, 3202, 3222, 3254, 3494, 3578
Zero-point energy: 710 kJ/mol
Entropy at 298.15 K (vibrations below 60 cm^-1 counted as 60): 546.5 J/(mol K)
Rotational constants (GHz): 0.810, 0.464, 0.374

**FC(F)(F)[C@@H]1COCO1, C4H5F3O2**

14
C4H5F3O2
C 0.288 -1.570 -0.773
H 0.183 -2.644 -0.880
O -0.848 -1.062 -0.094
H 1.627 0.169 1.461
F -2.313 1.369 0.103
O 1.382 -1.284 0.048
C 1.131 0.032 0.507
H 0.391 -1.074 -1.744
F -0.500 2.412 0.629
C -0.988 1.334 -0.001
H 1.497 0.770 -0.211
H -0.763 0.022 1.639
C -0.406 0.077 0.611
F -0.680 1.449 -1.296

Harmonic vibrations (cm^-1): 75, 82, 182, 253, 301, 350, 416, 526, 580, 679, 716, 746, 839, 963, 982, 1014, 1076, 1129, 1131, 1186, 1199, 1226, 1236, 1285, 1316, 1334, 1373, 1420, 1441, 1523, 1553, 3013, 3050, 3098, 3156, 3158
Zero-point energy: 261 kJ/mol
Entropy at 298.15 K (vibrations below 60 cm^-1 counted as 60): 367.0 J/(mol K)
Rotational constants (GHz): 3.195, 1.265, 1.133

**O=C(N[C@@H]1CCc2n[nH]cc2[C@@H]1S)c1ccnnc1, C12H13N5OS**

32
C12H13N5OS
H 2.662 -5.249 1.446
N 2.257 -4.352 1.252
H 2.274 -1.217 -1.656
C 0.077 -0.468 0.404
H -0.665 -2.191 -0.645
H 1.242 -0.871 2.969
C -1.968 2.332 -2.221
C -2.977 4.566 -1.251
C -1.353 1.487 0.123
H 2.891 -0.635 2.420
H -2.478 3.836 0.732
N 2.568 -3.312 2.048
C 1.366 0.061 1.034
H -0.617 -0.712 1.211
C 0.307 -1.755 -0.407
C -2.463 3.657 -0.333
H -3.409 5.504 -0.933
N -2.982 4.366 -2.568
H 1.086 -4.756 -0.475
C 1.412 -4.031 0.251
H -0.260 0.600 -1.375
C 1.889 -2.294 1.531
C -1.921 2.492 -0.835
S 1.024 -1.453 -2.071
H 1.154 1.031 1.483
N -0.578 0.522 -0.422
O -1.599 1.554 1.316
H 2.113 0.215 0.250
N -2.481 3.233 -3.056
H -1.603 1.438 -2.709
C 1.890 -0.911 2.091
C 1.143 -2.687 0.399

Harmonic vibrations (cm^-1): 26, 31, 45, 57, 92, 114, 160, 172, 209, 218, 254, 271, 287, 324, 366, 375, 384, 416, 434, 493, 533, 553, 564, 585, 627, 667, 672, 675, 714, 723, 744, 774, 791, 817, 847, 892, 909, 921, 944, 950, 961, 1009, 1013, 1016, 1062, 1072, 1076, 1105, 1112, 1127, 1160, 1168, 1176, 1196, 1224, 1240, 1252, 1278, 1299, 1320, 1338, 1349, 1354, 1368, 1376, 1408, 1418, 1486, 1487, 1491, 1499, 1530, 1548, 1592, 1609, 1634, 1731, 2702, 3033, 3043, 3057, 3069, 3103, 3107, 3176, 3198, 3219, 3266, 3592, 3685
Zero-point energy: 652 kJ/mol
Entropy at 298.15 K (vibrations below 60 cm^-1 counted as 60): 540.7 J/(mol K)
Rotational constants (GHz): 0.965, 0.158, 0.142

**FC(F)(F)c1ccc(Cl)cc1, C7H4ClF3**

15
C7H4ClF3
C 1.674 0.183 1.451
H -0.564 1.382 -2.445
F 1.388 1.091 2.396
C -0.527 0.760 -1.564
C -1.519 -0.977 -0.200
H 1.323 1.567 -0.843
C 0.556 0.044 0.461
C -1.538 -0.160 -1.323
C -0.464 -0.871 0.695
H -0.432 -1.505 1.569
F 2.810 0.577 0.867
C 0.525 0.861 -0.664
H -2.316 -1.687 -0.036
F 1.925 -0.967 2.084
Cl -2.842 -0.298 -2.448

Harmonic vibrations (cm^-1): 5, 79, 162, 210, 277, 301, 389, 408, 417, 501, 512, 585, 598, 639, 719, 738, 796, 845, 852, 973, 989, 1035, 1089, 1122, 1123, 1181, 1201, 1208, 1316, 1334, 1357, 1435, 1538, 1628, 1654, 3207, 3208, 3221, 3222
Zero-point energy: 252 kJ/mol
Entropy at 298.15 K (vibrations below 60 cm^-1 counted as 60): 399.3 J/(mol K)
Rotational constants (GHz): 2.862, 0.448, 0.415

**O=C(F)c1cc(S(=O)(=O)c2cnccn2)ccn1, C10H6FN3O3S**

24
C10H6FN3O3S
C 2.475 -2.826 1.230
N 2.876 -1.724 1.858
H -3.231 -0.160 -2.302
O -1.686 -0.254 2.412
C 1.177 -2.981 0.741
N -1.784 1.280 -2.508
C -2.419 0.347 -1.801
H 2.250 0.153 2.498
C -1.036 0.706 0.099
O 0.860 3.613 -2.301
C 1.960 -0.760 2.000
C 0.670 -0.936 1.521
S -0.559 0.330 1.761
H 3.206 -3.613 1.106
C -0.781 1.928 -1.913
C -2.085 0.017 -0.490
H -2.623 -0.741 0.060
N 0.259 -2.031 0.887
H 0.878 -3.883 0.226
O 0.121 1.466 2.302
F -0.558 3.150 -3.913
H 0.451 2.254 -0.172
C -0.359 1.687 -0.608
C -0.062 2.978 -2.691

Harmonic vibrations (cm^-1): 18, 33, 39, 57, 116, 131, 160, 183, 224, 237, 284, 301, 329, 377, 400, 416, 438, 484, 507, 525, 584, 609, 632, 680, 719, 735, 766, 782, 790, 849, 873, 878, 946, 975, 1002, 1004, 1005, 1032, 1059, 1102, 1118, 1127, 1162, 1184, 1199, 1217, 1270, 1292, 1316, 1320, 1397, 1424, 1427, 1489, 1497, 1575, 1608, 1611, 1625, 1864, 3187, 3193, 3203, 3216, 3222, 3226
Zero-point energy: 414 kJ/mol
Entropy at 298.15 K (vibrations below 60 cm^-1 counted as 60): 515.3 J/(mol K)
Rotational constants (GHz): 0.659, 0.234, 0.222

**FC(F)(F)c1nnccc1/C=C\C1CCCC1, C12H13F3N2**

30
C12H13F3N2
H 0.728 2.771 3.358
H -0.572 3.116 2.240
C -0.200 -3.103 -2.481
C -0.081 -0.103 2.493
H -1.754 1.208 2.828
H 1.897 -1.751 -1.161
C 0.329 0.399 1.105
H 1.978 1.616 1.759
C -1.272 0.861 -2.992
F 1.073 -3.326 -2.849
H -0.751 -0.960 2.450
H 0.180 1.451 -1.517
C -0.712 1.131 3.139
C 1.167 -1.021 -0.839
C 0.094 2.330 2.590
H 0.980 2.429 0.568
H 2.106 -0.863 0.999
H -1.618 1.862 -3.207
F -0.314 -3.507 -1.208
H -0.703 1.084 4.226
F -0.972 -3.875 -3.221
N -1.474 -1.357 -3.505
N -1.855 -0.098 -3.706
C -0.282 0.629 -2.043
H -0.579 0.546 0.516
H 0.816 -0.406 3.040
C 0.947 1.768 1.433
C -0.539 -1.631 -2.608
C 1.264 -0.524 0.402
C 0.118 -0.675 -1.810

Harmonic vibrations (cm^-1): 21, 24, 48, 59, 62, 112, 120, 155, 195, 221, 288, 326, 330, 371, 405, 423, 497, 517, 538, 571, 597, 623, 631, 686, 705, 758, 769, 788, 822, 834, 862, 887, 902, 916, 966, 980, 993, 1003, 1009, 1042, 1056, 1096, 1104, 1115, 1122, 1171, 1180, 1195, 1212, 1228, 1244, 1253, 1272, 1286, 1302, 1314, 1331, 1338, 1344, 1348, 1374, 1415, 1440, 1480, 1489, 1500, 1501, 1525, 1583, 1622, 1691, 3029, 3037, 3049, 3054, 3068, 3086, 3102, 3106, 3121, 3134, 3191, 3193, 3210
Zero-point energy: 619 kJ/mol
Entropy at 298.15 K (vibrations below 60 cm^-1 counted as 60): 523.6 J/(mol K)
Rotational constants (GHz): 0.824, 0.264, 0.226